Effects of one substituent, calculated (isolated molecules, 298.15 K, ±0.6 kcal/mol):

Bond dissociation enthalpy:

substituent: molecule, product, bond dissociation enthalpy (kcal/mol)
- vinyl: C=CCCCCCC, C=C[CH]CCCCC + [H], 86.1
- ethynyl: C#CCCCCCC, C#C[CH]CCCCC + [H], 88.8
- dimethylamino: CCCCCCN(C)C, CCCCC[CH]N(C)C + [H], 92.1
- methylthio: CCCCCCSC, CCCCC[CH]SC + [H], 92.6
- mercapto: CCCCCCS, CCCCC[CH]S + [H], 93.8
- carbamoyl: CCCCCCC(N)=O, CCCCC[CH]C(N)=O + [H], 93.9
- carboxy: CCCCCCC(=O)O, CCCCC[CH]C(=O)O + [H], 94.0
- acetamido: CCCCCCNC(C)=O, CCCCC[CH]NC(C)=O + [H], 94.3
- nitro: CCCCCC[N+](=O)[O-], CCCCC[CH][N+](=O)[O-] + [H], 96.4
- chloro: CCCCCCCl, CCCCC[CH]Cl + [H], 97.5
- acetoxy: CCCCCCOC(C)=O, CCCCC[CH]OC(C)=O + [H], 98.1
- bromo: CCCCCCBr, CCCCC[CH]Br + [H], 98.7
- benzyl: CCCCCCCc1ccccc1, CCCCC[CH]Cc1ccccc1 + [H], 99.3
- aminomethyl: CCCCCCCN, CCCCC[CH]CN + [H], 99.3
- tert-butyl: CCCCCCC(C)(C)C, CCCCC[CH]C(C)(C)C + [H], 99.4
- fluoro: CCCCCCF, CCCCC[CH]F + [H], 99.6
- hydroxymethyl: CCCCCCCO, CCCCC[CH]CO + [H], 99.9
- methylsulfonyl: CCCCCCS(C)(=O)=O, CCCCC[CH]S(C)(=O)=O + [H], 100.8
- H: hexane (CCCCCC), [CH2]CCCCC + [H], 101.3
- trifluoromethyl: CCCCCCC(F)(F)F, CCCCC[CH]C(F)(F)F + [H], 102.0

- vinyl: C=CCCc1cccc(N)c1, [CH2]C=C + [CH2]c1cccc(N)c1, 62.8
- phenyl: Nc1cccc(CCc2ccccc2)c1, [CH2]c1cccc(N)c1 + [CH2]c1ccccc1, 66.6
- ethynyl: C#CCCc1cccc(N)c1, C#C[CH2] + [CH2]c1cccc(N)c1, 66.8
- formyl: Nc1cccc(CCC=O)c1, [CH2]c1cccc(N)c1 + [CH2]C=O, 71.0
- amino: NCCc1cccc(N)c1, [CH2]N + [CH2]c1cccc(N)c1, 71.2
- cyano: N#CCCc1cccc(N)c1, [CH2]C#N + [CH2]c1cccc(N)c1, 71.9
- mercapto: Nc1cccc(CCS)c1, [CH2]c1cccc(N)c1 + [CH2]S, 72.3
- acetyl: CC(=O)CCc1cccc(N)c1, [CH2]C(C)=O + [CH2]c1cccc(N)c1, 72.6
- acetamido: CC(=O)NCCc1cccc(N)c1, [CH2]NC(C)=O + [CH2]c1cccc(N)c1, 73.0
- methoxycarbonyl: COC(=O)CCc1cccc(N)c1, [CH2]C(=O)OC + [CH2]c1cccc(N)c1, 74.7
- methoxy: COCCc1cccc(N)c1, [CH2]OC + [CH2]c1cccc(N)c1, 74.9
- chloro: Nc1cccc(CCCl)c1, [CH2]c1cccc(N)c1 + [CH2]Cl, 77.0
- tert-butyl: CC(C)(C)CCc1cccc(N)c1, [CH2]C(C)(C)C + [CH2]c1cccc(N)c1, 77.2
- isopropyl: CC(C)CCc1cccc(N)c1, [CH2]C(C)C + [CH2]c1cccc(N)c1, 77.4
- H: CCc1cccc(N)c1, [CH3] + [CH2]c1cccc(N)c1, 77.5
- acetoxy: CC(=O)OCCc1cccc(N)c1, [CH2]OC(C)=O + [CH2]c1cccc(N)c1, 78.1
- hydroxymethyl: Nc1cccc(CCCO)c1, [CH2]c1cccc(N)c1 + [CH2]CO, 78.3
- benzyl: Nc1cccc(CCCc2ccccc2)c1, [CH2]c1cccc(N)c1 + [CH2]Cc1ccccc1, 78.9
- nitro: Nc1cccc(CC[N+](=O)[O-])c1, [CH2]c1cccc(N)c1 + [CH2][N+](=O)[O-], 79.5
- methylsulfonyl: CS(=O)(=O)CCc1cccc(N)c1, [CH2]S(C)(=O)=O + [CH2]c1cccc(N)c1, 82.5

Oxime formation with NO:

substituent: molecule, product, reaction enthalpy (kcal/mol)
- 4-(trifluoromethyl)phenyl: COCCC(=O)Cc1ccc(C(F)(F)F)cc1, COCCC(Cc1ccc(C(F)(F)F)cc1)=NO + O, -12.0
- oxiranyl: COCCC(=O)CC1CO1, COCCC(CC1CO1)=NO + O, -11.2
- propynyl: CC#CCC(=O)CCOC, CC#CCC(CCOC)=NO + O, -11.2
- H: COCCC(C)=O, COCCC(C)=NO + O, -11.0
- 4-methylphenyl: COCCC(=O)Cc1ccc(C)cc1, COCCC(Cc1ccc(C)cc1)=NO + O, -10.6
- hydroxy: COCCC(=O)CO, COCCC(CO)=NO + O, -10.1
- hydroxymethyl: COCCC(=O)CCO, COCCC(CCO)=NO + O, -10.0
- methyl: CCC(=O)CCOC, CCC(CCOC)=NO + O, -9.9